**Bonds broken and formed, calculated (isolated molecules, 298.15 K, bond dissociation enthalpies in kJ/mol, ±2 kJ/mol)**

C=Cc1ccccc1C + N → Cc1ccccc1N + C=C; broken C-C in C=Cc1ccccc1C 480, N-H in N 449; formed C-N in Cc1ccccc1N 436, C-H in C=C 462; ΔH 929 - 898 = 31 kJ/mol

C=Cc1ccccc1O + CCl → C=Cc1c(C)cccc1O + Cl; broken C-H in C=Cc1ccccc1O 471, C-Cl in CCl 350; formed C-C in C=Cc1c(C)cccc1O 431, H-Cl in Cl 431; ΔH 821 - 862 = -41 kJ/mol